Distorted molecules: computed positions (Å) and forces (meV/Å, ±9); atoms in the order of the SMILES, hydrogens last

**NC(=O)[C@@H]1C=CCC[C@H]1C1CC1**

Energy above the relaxed shape: 4274 meV

atom	x (Å)	y (Å)	z (Å)	Fx (meV/Å)	Fy (meV/Å)	Fz (meV/Å)
N1	-2.582	1.574	-1.150	-3685	5934	1166
C2	-1.399	1.870	-0.693	5680	1279	-715
O3	-1.042	2.988	-0.326	-840	-744	419
C4	-0.130	0.757	-0.953	-2677	1012	1711
C5	-0.779	-0.365	-1.673	-859	-3920	-1008
C6	-1.224	-1.516	-1.007	1582	-258	-3280
C7	-0.950	-1.781	0.388	-1660	-1671	1104
C8	-0.824	-0.482	1.096	10720	-4028	2060
C9	0.435	0.383	0.516	-5766	1277	-2976
C10	1.680	-0.303	0.292	1774	729	1520
C11	2.942	0.586	0.130	-4484	1895	4571
C12	2.488	-0.189	1.531	5587	-5175	-3889
H13	-3.406	2.283	-0.925	2719	-1906	-653
H14	-2.881	0.714	-1.298	-1147	-4776	-865
H15	0.695	1.156	-1.525	-244	801	-311
H16	-0.912	-0.426	-2.839	396	658	2391
H17	-1.453	-2.502	-1.523	-245	1790	-189
H18	-0.146	-2.565	0.512	-170	1290	-96
H19	-1.818	-2.401	0.785	632	933	-155
H20	-1.607	0.037	1.207	-5855	3845	703
H21	-0.306	-0.739	2.082	-1506	385	-414
H22	0.419	1.342	1.106	720	-974	-623
H23	1.669	-1.209	-0.281	-78	-325	-60
H24	2.744	1.729	0.304	712	-2390	-1002
H25	3.703	0.183	-0.417	2012	-597	-1051
H26	3.220	-1.156	1.839	-1967	2703	-1013
H27	2.164	0.242	2.369	-1349	2231	2654

**N[C@@H](C(=O)NCCO)c1ccco1**

Energy above the relaxed shape: 8725 meV

atom	x (Å)	y (Å)	z (Å)	Fx (meV/Å)	Fy (meV/Å)	Fz (meV/Å)
N1	2.334	0.112	-0.188	-3831	-7883	-172
C2	1.051	-0.170	0.686	4827	4425	1461
C3	-0.125	0.788	0.279	964	-5421	5161
O4	-1.021	0.771	1.118	-1155	1548	131
N5	-0.145	1.167	-0.907	589	512	-6695
C6	-1.373	1.601	-1.634	6874	4914	-1768
C7	-1.650	2.958	-1.099	-3046	4402	-1770
O8	-2.421	3.123	0.102	1747	-3095	726
C9	0.829	-1.585	0.842	-170	163	-1959
C10	-0.340	-2.242	0.943	-1226	3000	-1209
C11	0.083	-3.601	1.038	-37148	-3039	-3211
C12	1.130	-3.599	1.212	39281	-5305	2075
O13	1.942	-2.454	0.808	-3839	892	2381
H14	2.748	0.946	-0.149	2167	3383	863
H15	2.865	-0.839	-0.182	-575	3168	-87
H16	1.405	0.131	1.785	-1099	-42	-1963
H17	0.608	0.804	-1.544	-650	524	1454
H18	-0.968	1.745	-2.744	-1506	-695	2243
H19	-2.112	1.016	-1.442	-4605	-4095	532
H20	-0.813	3.614	-1.076	1682	-279	627
H21	-2.178	3.675	-1.884	37	-1992	1080
H22	-2.047	2.355	0.699	-1129	1915	-1107
H23	-1.304	-1.662	0.812	1160	-1400	472
H24	-0.805	-4.540	1.101	3176	2859	-104
H25	1.989	-4.446	1.142	-2522	1542	839